Isomers (calculated, gas phase, 298.15 K):

**C11H12O2S (±1 kJ/mol)**

isomer,relative enthalpy (kJ/mol)
COC(=O)c1cccc(/C=C/CS)c1,0.0
COC(=O)c1cccc(/C=C\CS)c1,7.8

**C8H12BrF3OS (±1 kJ/mol)**

isomer,relative enthalpy (kJ/mol)
FC(F)(F)O[C@H]1CC[C@H](Br)CCCS1,0.0
FC(F)(F)O[C@H]1CC[C@@H](Br)CCCS1,0.4

**C10H14O3 (±1 kJ/mol)**

isomer,relative enthalpy (kJ/mol)
C=C(C)/C(O)=C/C(=O)CCC(C)=O,0.0
C=C(C)/C(O)=C\C(=O)CCC(C)=O,56.8

**C13H24O (±1 kJ/mol)**

isomer,relative enthalpy (kJ/mol)
CC[C@@]1(C(C)(C)C)C[C@@H]2COC[C@@H]2C1,0.0
CC[C@]1(C(C)(C)C)C[C@@H]2COC[C@@H]2C1,8.0
CCC1(C(C)(C)C)C[C@H]2COC[C@@H]2C1,37.6

**C11H16 (±0.9 kJ/mol)**

isomer,relative enthalpy (kJ/mol)
C=C/C=C(/C1CCC1)C1CC1,0.0
C=C/C=C(\C1CCC1)C1CC1,1.7

**C14H11N7O3 (±4 kJ/mol)**

isomer,relative enthalpy (kJ/mol)
CC(=O)Nc1ccc2nn(C(=O)NC(=O)c3ccncn3)nc2c1,0.0
O=C(Nc1cccnc1)Nc1cccc(NC(=O)c2nnno2)c1,135.3
N#C/C(=N\O)c1cc[nH]c1N[C@H](C#N)C(=O)[C@@H]1CCc2nonc21,502.4

**C13H14N2O2 (±1.1 kJ/mol)**

isomer,relative enthalpy (kJ/mol)
C=C(C)[C@H]1C(=O)NC(=O)[C@@H]1c1ccc(N)cc1,0.0
C=C(C)[C@H]1C(=O)NC(=O)[C@H]1c1ccc(N)cc1,8.0

**C13H13NO3 (±1.1 kJ/mol)**

isomer,relative enthalpy (kJ/mol)
O=C(/C=C/c1ccc([N+](=O)[O-])cc1)CC1CC1,0.0
O=C(/C=C\c1ccc([N+](=O)[O-])cc1)CC1CC1,16.4